## Bond dissociation enthalpies, computed (gas phase, 298.15 K, from a machine-learned potential, ±0.5 kcal/mol)

### CC(=O)Nc1nc(S(C)(=O)=O)cs1

bond: radicals formed, bond dissociation enthalpy (kcal/mol)
- C-H: CC(=O)Nc1nc(S(C)(=O)=O)[c]s1 + [H] (hydrogen atom), 120.8
- C-N: CC([NH])=O + CS(=O)(=O)c1cs[c]n1, 114.4
- C-H: [CH2]S(=O)(=O)c1csc(NC(C)=O)n1 + [H] (hydrogen atom), 104.7
- C-H: [CH2]C(=O)Nc1nc(S(C)(=O)=O)cs1 + [H] (hydrogen atom), 97.9
- N-H: CC(=O)[N]c1nc(S(C)(=O)=O)cs1 + [H] (hydrogen atom), 97.7
- C-C: [CH3] (methyl radical) + CS(=O)(=O)c1csc(N[C]=O)n1, 91.8
- C-N: C[C]=O (acetyl radical) + CS(=O)(=O)c1csc([NH])n1, 83.5
- C-S: CC(=O)Nc1n[c]cs1 + C[S](=O)=O, 83.4
- C-S: CC(=O)Nc1nc([S](=O)=O)cs1 + [CH3] (methyl radical), 73.2

### c1ncc2[nH]ccc2n1

- C-H: [c]1c[nH]c2cncnc12 + [H] (hydrogen atom), 121.0
- C-H: [c]1cc2ncncc2[nH]1 + [H] (hydrogen atom), 119.0
- C-H: [c]1ncc2[nH]ccc2n1 + [H] (hydrogen atom), 109.1
- C-H: [c]1ncnc2cc[nH]c12 + [H] (hydrogen atom), 104.9
- N-H: C1=Cc2ncncc2[N]1 + [H] (hydrogen atom), 97.1

### CCN1CCN(N(C)C)CC1

- C-H: [CH2]CN1CCN(N(C)C)CC1 + [H] (hydrogen atom), 101.0
- C-H: CCN1[CH]CN(N(C)C)CC1 + [H] (hydrogen atom), 93.4
- C-H: CCN1C[CH]N(N(C)C)CC1 + [H] (hydrogen atom), 93.2
- C-H: [CH2]N(C)N1CCN(CC)CC1 + [H] (hydrogen atom), 92.6
- C-H: C[CH]N1CCN(N(C)C)CC1 + [H] (hydrogen atom), 92.3
- C-C: [CH3] (methyl radical) + [CH2]N1CCN(N(C)C)CC1, 81.7
- C-N: [CH2]C (ethyl radical) + CN(C)N1CC[N]CC1, 80.9
- C-N: CCN1CCN([N]C)CC1 + [CH3] (methyl radical), 63.8
- N-N: CCN1CC[N]CC1 + C[N]C, 57.8

### CSc1ccc(C)cc1C#N

- C-C: CSc1[c]cc(C)cc1 + [C]#N, 132.5
- C-H: CSc1ccc(C)[c]c1C#N + [H] (hydrogen atom), 114.0
- C-H: CSc1[c]cc(C)cc1C#N + [H] (hydrogen atom), 113.8
- C-H: CSc1c[c]c(C)cc1C#N + [H] (hydrogen atom), 112.7
- C-C: CSc1cc[c]cc1C#N + [CH3] (methyl radical), 104.6
- C-H: [CH2]Sc1ccc(C)cc1C#N + [H] (hydrogen atom), 95.3
- C-H: [CH2]c1ccc(SC)c(C#N)c1 + [H] (hydrogen atom), 89.6
- C-S: C[S] + Cc1cc[c]c(C#N)c1, 87.3
- C-S: [CH3] (methyl radical) + Cc1ccc([S])c(C#N)c1, 68.0

### O=C(S)Cc1ccco1

- C-H: O=C(S)Cc1c[c]co1 + [H] (hydrogen atom), 120.1
- C-H: O=C(S)Cc1[c]cco1 + [H] (hydrogen atom), 120.1
- C-H: O=C(S)Cc1cc[c]o1 + [H] (hydrogen atom), 120.1
- C-C: [CH2]C(=O)S + [c]1ccco1, 106.6
- S-H: O=C([S])Cc1ccco1 + [H] (hydrogen atom), 87.3
- C-H: O=C(S)[CH]c1ccco1 + [H] (hydrogen atom), 79.1
- C-S: O=[C]Cc1ccco1 + [SH] (sulfanyl radical), 75.6
- C-C: O=[C]S + [CH2]c1ccco1, 65.4

### CC(=O)OC1CCC(=O)C(C2CC2)C1

- C-H: CC(=O)OC1CCC(=O)C(C2[CH]C2)C1 + [H] (hydrogen atom), 109.2
- C-H: CC(=O)OC1CCC(=O)C([C]2CC2)C1 + [H] (hydrogen atom), 106.9
- C-O: C[C]=O (acetyl radical) + [O]C1CCC(=O)C(C2CC2)C1, 101.1
- C-H: CC(=O)OC1[CH]C(C2CC2)C(=O)CC1 + [H] (hydrogen atom), 100.3
- C-H: CC(=O)OC1[CH]CC(=O)C(C2CC2)C1 + [H] (hydrogen atom), 100.0
- C-H: CC(=O)O[C]1CCC(=O)C(C2CC2)C1 + [H] (hydrogen atom), 99.9
- C-H: [CH2]C(=O)OC1CCC(=O)C(C2CC2)C1 + [H] (hydrogen atom), 98.8
- C-C: [CH3] (methyl radical) + O=[C]OC1CCC(=O)C(C2CC2)C1, 94.0
- C-H: CC(=O)OC1C[CH]C(=O)C(C2CC2)C1 + [H] (hydrogen atom), 92.6
- C-O: CC([O])=O + O=C1CC[CH]CC1C1CC1, 90.5
- C-C: CC(=O)OC1C[CH]C(=O)CC1 + [CH]1CC1, 90.2
- C-H: CC(=O)OC1CCC(=O)[C](C2CC2)C1 + [H] (hydrogen atom), 85.7

### CC(C)c1csc(S)n1

- C-H: CC(C)c1[c]sc(S)n1 + [H] (hydrogen atom), 118.6
- C-C: C[CH]C (isopropyl radical) + Sc1n[c]cs1, 105.3
- C-H: [CH2]C(C)c1csc(S)n1 + [H] (hydrogen atom), 102.6
- C-S: CC(C)c1cs[c]n1 + [SH] (sulfanyl radical), 86.4
- C-H: C[C](C)c1csc(S)n1 + [H] (hydrogen atom), 85.8
- S-H: CC(C)c1csc([S])n1 + [H] (hydrogen atom), 78.7
- C-C: [CH3] (methyl radical) + C[CH]c1csc(S)n1, 77.1